Heats of reaction, computed (gas phase, 298.15 K, ±0.7 kcal/mol)

| reaction | reaction enthalpy (kcal/mol) | Gibbs energy of reaction (kcal/mol) | log10 K |
| --- | --- | --- | --- |
| Cc1cc(C(F)(F)F)cnc1Cl + Cl → Cc1cncc(C(F)(F)F)c1 + ClCl | 31.1 | 29.9 | -21.9 |
| O=C(O)C(Cl)c1ccco1 + Cl → O=C(O)Cc1ccco1 + ClCl | 23.6 | 22.8 | -16.7 |
| CS(=O)(=O)c1cccc(NC(=O)C(Cl)CN)c1 + Cl → CS(=O)(=O)c1cccc(NC(=O)CCN)c1 + ClCl | 27.9 | 27.0 | -19.8 |
| C#N + CCC1CCCC1=O → N#CCC1CCCC1=O + C | -9.9 | -9.6 | 7.0 |
| CC(C)(C)CSC=O + CCP(C)C → CP(C)CC(=O)SCC(C)(C)C + C | -12.0 | -8.9 | 6.6 |
| CC1(Cl)CCCC(C#N)O1 + Cl → CC1CCCC(C#N)O1 + ClCl | 33.6 | 32.7 | -24.0 |